# Conformers of CC(=O)OC/C=C/C(=O)CCl, calculated (isolated molecules, atoms numbered as in the SMILES, hydrogens last, ±0.4 kJ/mol)

conformer,shape,energy above the lowest (kJ/mol)
1,C1-C2-O4-C5 -180°; C2-O4-C5-C6 -180°; O4-C5-C6-C7 -1°; C6-C7-C8-O9 -3°; C7-C8-C10-Cl11 -52°,0.00
2,C1-C2-O4-C5 -180°; C2-O4-C5-C6 -180°; O4-C5-C6-C7 -1°; C6-C7-C8-O9 -3°; C7-C8-C10-Cl11 -52°,1.19
3,C1-C2-O4-C5 180°; C2-O4-C5-C6 -179°; O4-C5-C6-C7 0°; C6-C7-C8-O9 -176°; C7-C8-C10-Cl11 70°,2.69
4,C1-C2-O4-C5 -177°; C2-O4-C5-C6 82°; O4-C5-C6-C7 -120°; C6-C7-C8-O9 1°; C7-C8-C10-Cl11 -56°,2.89
5,C1-C2-O4-C5 179°; C2-O4-C5-C6 -176°; O4-C5-C6-C7 -130°; C6-C7-C8-O9 3°; C7-C8-C10-Cl11 -53°,4.05